Calculated isomers (isolated molecules, 298.15 K):

C6H11ClO (±0.18 kcal/mol)

isomer: enthalpy above the lowest of these (kcal/mol)
- CC[C@H](Cl)C[C@@H]1CO1: 0.0
- CC[C@H](Cl)C[C@H]1CO1: 0.5

C7H14O4Si (±0.5 kcal/mol)

- C[Si](C)(C)CC(C(=O)O)C(=O)O: 0.0
- C[Si](C)(C)CC(=O)[C@H](O)C(=O)O: 10.9
- C[C@H](C[SiH3])OC(=O)CCC(=O)O: 30.5

C13H13ClN2O4S2 (±0.3 kcal/mol)

- O=S(=O)(c1cc[nH]n1)[C@H]1OCSC[C@H]1Oc1ccccc1Cl: 0.0
- O=S(=O)(c1cc[nH]n1)[C@H]1OCSC[C@@H]1Oc1ccccc1Cl: 0.9

C5H7N3O2 (±0.5 kcal/mol)

- CC(=O)Nc1nc(O)c[nH]1: 0.0
- CC(=O)Nc1coc(N)n1: 6.9
- NCc1nc(C(N)=O)co1: 10.5
- CC(=O)Nc1nc(N)co1: 13.0
- NCc1coc(C(N)=O)n1: 15.0